Computed geometry and vibrations (isolated molecules, Å, at the energy minimum)

C[S@@](=O)[C@@H](F)C[SiH3], C3H9FOSSi

Vibrational wavenumbers, cm⁻¹: 45, 92, 151, 200, 207, 239, 276, 289, 344, 397, 435, 537, 626, 694, 732, 761, 866, 940, 950, 958, 971, 986, 1037, 1096, 1099, 1162, 1215, 1295, 1334, 1360, 1457, 1463, 1472, 2233, 2274, 2298, 3040, 3048, 3061, 3094, 3156, 3165
Zero-point energy: 305.4 kJ/mol
Entropy at 298.15 K (vibrations below 60 cm^-1 counted as 60): 399.2 J/(mol K)
Rotational constants (GHz): 2.617, 1.314, 0.943

16
C[S@@](=O)[C@@H](F)C[SiH3]
C -1.8570 1.7682 0.7352
S -1.2396 0.0870 0.6958
O -1.6536 -0.5031 -0.6051
C 0.5100 0.5302 0.4231
F 0.9267 1.2623 1.5246
C 1.3490 -0.7025 0.2459
Si 0.9507 -1.8245 -1.2293
H -2.9294 1.7099 0.9001
H -1.3753 2.3041 1.5502
H -1.6480 2.2309 -0.2274
H 0.5318 1.1839 -0.4519
H 2.3816 -0.3725 0.1121
H 1.3194 -1.2898 1.1667
H -0.1072 -2.7977 -0.9323
H 0.6368 -1.0188 -2.4205
H 2.2039 -2.5676 -1.4871

C[S@@](=O)[C@H](F)C[SiH3], C3H9FOSSi

Vibrational wavenumbers, cm⁻¹: 49, 100, 160, 190, 237, 253, 292, 314, 332, 430, 453, 548, 614, 672, 725, 759, 861, 933, 944, 961, 967, 997, 1038, 1096, 1108, 1161, 1210, 1313, 1334, 1367, 1455, 1462, 1484, 2221, 2279, 2293, 3046, 3053, 3076, 3100, 3161, 3164
Zero-point energy: 306.3 kJ/mol
Entropy at 298.15 K (vibrations below 60 cm^-1 counted as 60): 395.4 J/(mol K)
Rotational constants (GHz): 2.247, 1.452, 1.092

16
C[S@@](=O)[C@H](F)C[SiH3]
C -1.1449 1.5863 -0.9427
S 0.2539 1.7475 0.1671
O -0.1952 1.3141 1.5176
C 1.2176 0.3148 -0.4411
F 1.5653 0.5969 -1.7534
C 0.5198 -1.0099 -0.3286
Si -0.1432 -1.5302 1.3719
H -1.7928 2.4359 -0.7445
H -1.6715 0.6603 -0.7263
H -0.7872 1.6164 -1.9701
H 2.1279 0.3420 0.1595
H -0.2852 -1.0655 -1.0632
H 1.2473 -1.7738 -0.6124
H -0.1871 -3.0092 1.2969
H 0.7891 -1.1598 2.4472
H -1.5138 -1.0658 1.6221

CC#CCO[SiH2]c1ccc(Cl)cc1, C10H11ClOSi

Vibrational wavenumbers, cm⁻¹: 18, 27, 43, 49, 66, 117, 139, 178, 203, 223, 276, 311, 323, 356, 370, 403, 488, 529, 542, 633, 649, 724, 747, 760, 777, 784, 831, 851, 912, 959, 970, 989, 1029, 1037, 1052, 1061, 1110, 1117, 1120, 1145, 1175, 1206, 1286, 1290, 1331, 1402, 1410, 1417, 1486, 1491, 1510, 1521, 1599, 1627, 2225, 2274, 2316, 3033, 3044, 3099, 3118, 3127, 3170, 3171, 3208, 3209
Zero-point energy: 470.5 kJ/mol
Entropy at 298.15 K (vibrations below 60 cm^-1 counted as 60): 508.3 J/(mol K)
Rotational constants (GHz): 1.097, 0.364, 0.309

24
CC#CCO[SiH2]c1ccc(Cl)cc1
C -2.0575 0.3679 -1.7682
C -1.1070 -0.7374 -1.7367
C -0.2967 -1.6291 -1.6763
C 0.7399 -2.6465 -1.4985
O 1.7669 -2.2259 -0.6106
Si 1.4858 -1.7097 0.9221
C 0.7858 0.0128 1.0109
C -0.3349 0.2874 1.8001
C -0.8682 1.5699 1.8859
C -0.2722 2.5925 1.1623
Cl -0.9292 4.1923 1.2523
C 0.8382 2.3565 0.3603
C 1.3592 1.0708 0.2947
H -3.0742 0.0122 -1.6128
H -1.8181 1.0788 -0.9771
H -2.0167 0.8901 -2.7219
H 0.2892 -3.5699 -1.1268
H 1.2179 -2.8686 -2.4506
H 0.5268 -2.6059 1.6071
H 2.8085 -1.7639 1.5642
H -0.8116 -0.5111 2.3548
H -1.7330 1.7766 2.4990
H 1.2813 3.1690 -0.1966
H 2.2197 0.8912 -0.3376

CCc1cc(NCC(=O)c2nnsn2)c(NN)c2ncccc12, C14H15N7OS

Vibrational wavenumbers, cm⁻¹: 9, 18, 43, 55, 73, 83, 94, 111, 127, 156, 162, 204, 222, 227, 233, 263, 290, 303, 314, 348, 372, 392, 431, 459, 463, 494, 500, 530, 542, 548, 580, 606, 631, 635, 656, 669, 706, 725, 748, 778, 792, 798, 818, 824, 832, 871, 875, 890, 947, 958, 966, 969, 990, 1008, 1050, 1053, 1069, 1091, 1098, 1112, 1144, 1159, 1164, 1206, 1219, 1244, 1263, 1274, 1292, 1309, 1312, 1327, 1346, 1358, 1383, 1411, 1414, 1428, 1451, 1476, 1478, 1482, 1502, 1504, 1516, 1523, 1543, 1560, 1626, 1643, 1667, 1669, 1775, 3037, 3044, 3068, 3084, 3116, 3120, 3123, 3161, 3187, 3192, 3211, 3435, 3488, 3514, 3572
Zero-point energy: 770.6 kJ/mol
Entropy at 298.15 K (vibrations below 60 cm^-1 counted as 60): 617.8 J/(mol K)
Rotational constants (GHz): 0.366, 0.178, 0.153

38
CCc1cc(NCC(=O)c2nnsn2)c(NN)c2ncccc12
C 2.3490 2.8528 0.4306
C 2.6151 1.4796 1.0477
C 1.6929 0.4204 0.5069
C 0.5759 0.0586 1.2209
C -0.3573 -0.9015 0.7579
N -1.4344 -1.2997 1.5404
C -1.8584 -0.4988 2.6632
C -2.2297 0.9212 2.2636
O -1.7841 1.9114 2.7883
C -3.1889 1.0273 1.1102
N -4.1056 0.0339 0.8950
N -4.8590 0.2975 -0.1226
S -4.3856 1.7488 -0.7677
N -3.2039 2.0552 0.2837
C -0.1537 -1.4969 -0.4811
N -0.9868 -2.5246 -0.9636
N -2.3674 -2.1423 -1.0148
C 0.9801 -1.1333 -1.2500
N 1.1220 -1.7441 -2.4632
C 2.1721 -1.4391 -3.1910
C 3.1629 -0.5193 -2.7934
C 3.0277 0.1070 -1.5813
C 1.9168 -0.1832 -0.7593
H 1.3282 3.1695 0.6408
H 3.0302 3.6003 0.8359
H 2.4728 2.8290 -0.6518
H 2.4783 1.5392 2.1278
H 3.6557 1.1941 0.8845
H 0.4148 0.5262 2.1830
H -2.1877 -1.6797 0.9813
H -2.7355 -0.9752 3.1001
H -1.0879 -0.4338 3.4298
H -0.6349 -2.7960 -1.8754
H -2.5485 -1.5780 -1.8405
H -2.9098 -2.9915 -1.0934
H 2.2525 -1.9384 -4.1492
H 4.0034 -0.3187 -3.4411
H 3.7687 0.8220 -1.2523

COc1ccc([C@@H]2C=C([SiH3])C2)cc1, C11H14OSi

Vibrational wavenumbers, cm⁻¹: 26, 44, 76, 101, 124, 162, 176, 221, 228, 278, 320, 331, 413, 433, 451, 500, 547, 571, 645, 655, 662, 714, 738, 817, 823, 846, 874, 904, 925, 943, 948, 955, 970, 976, 981, 1012, 1031, 1084, 1101, 1120, 1130, 1183, 1194, 1196, 1211, 1213, 1226, 1257, 1281, 1306, 1337, 1372, 1453, 1476, 1480, 1506, 1518, 1553, 1604, 1630, 1664, 2244, 2248, 2255, 3020, 3050, 3056, 3087, 3107, 3157, 3170, 3172, 3177, 3203, 3217
Zero-point energy: 566.3 kJ/mol
Entropy at 298.15 K (vibrations below 60 cm^-1 counted as 60): 478.1 J/(mol K)
Rotational constants (GHz): 2.500, 0.265, 0.250

27
COc1ccc([C@@H]2C=C([SiH3])C2)cc1
C -1.9895 4.2959 1.6097
O -1.0756 3.3009 2.0242
C -0.8926 2.2455 1.1855
C 0.0214 1.2806 1.6177
C 0.2724 0.1672 0.8393
C -0.3725 -0.0198 -0.3900
C -0.0727 -1.2228 -1.2351
C 0.0530 -2.5605 -0.5342
C 1.3355 -2.7801 -0.8861
Si 2.5107 -4.1703 -0.5618
C 1.4276 -1.4540 -1.6396
C -1.2767 0.9481 -0.8031
C -1.5454 2.0803 -0.0298
H -2.0023 5.0378 2.4009
H -1.6686 4.7630 0.6768
H -2.9921 3.8841 1.4813
H 0.5156 1.4259 2.5676
H 0.9769 -0.5778 1.1882
H -0.7441 -1.2455 -2.0956
H -0.6567 -3.1320 0.0509
H 3.6864 -3.6859 0.1899
H 2.9911 -4.7523 -1.8314
H 1.8226 -5.2113 0.2264
H 1.6125 -1.5301 -2.7113
H 2.1095 -0.7228 -1.2059
H -1.7907 0.8262 -1.7481
H -2.2557 2.8099 -0.3865

CN1CCN(CO)CC1, C6H14N2O

Vibrational wavenumbers, cm⁻¹: 82, 135, 200, 248, 268, 286, 332, 360, 375, 386, 439, 508, 542, 636, 803, 840, 873, 946, 1028, 1041, 1051, 1080, 1093, 1113, 1122, 1157, 1178, 1193, 1208, 1226, 1248, 1295, 1320, 1330, 1345, 1368, 1389, 1404, 1410, 1429, 1452, 1460, 1488, 1494, 1496, 1504, 1511, 1513, 1532, 2927, 2931, 2944, 2950, 2953, 2982, 3039, 3074, 3074, 3078, 3079, 3111, 3122, 3821
Zero-point energy: 549.2 kJ/mol
Entropy at 298.15 K (vibrations below 60 cm^-1 counted as 60): 384.1 J/(mol K)
Rotational constants (GHz): 4.068, 0.943, 0.817

23
CN1CCN(CO)CC1
C -1.9960 -0.6897 2.0521
N -1.2526 -0.0533 0.9834
C -1.0648 -0.9699 -0.1304
C -0.3061 -0.2895 -1.2488
N 0.9911 0.1667 -0.7627
C 1.7771 0.7577 -1.8196
O 2.1900 -0.2114 -2.7495
C 0.8036 1.0921 0.3455
C 0.0400 0.4089 1.4612
H -2.9683 -1.0093 1.6802
H -2.1527 0.0202 2.8628
H -1.4732 -1.5701 2.4572
H -2.0452 -1.2849 -0.4894
H -0.5115 -1.8696 0.1864
H -0.1440 -0.9822 -2.0720
H -0.8998 0.5597 -1.6214
H 2.6313 1.2582 -1.3549
H 1.2100 1.4960 -2.4010
H 2.6196 -0.9067 -2.2445
H 1.7826 1.4062 0.7096
H 0.2477 1.9887 0.0309
H -0.1229 1.1118 2.2792
H 0.6442 -0.4297 1.8456